## Isomers (calculated, gas phase, 298.15 K)

### C12H16N2O3 (±0.03 eV)

isomer	enthalpy above the lowest of these (eV)
CCC[C@H](C(=O)NC[N+](=O)[O-])c1ccccc1	0.000
CN(C)[C@H](CC=O)Cc1ccc([N+](=O)[O-])cc1	1.377
CC(C)(C)[C@H](Cc1ccc([N+](=O)[O-])cc1)N=O	2.599

### C12H16F3N5O2 (±0.04 eV)

isomer	enthalpy above the lowest of these (eV)
O=C(Nc1ccncn1)N[C@H]1CCC[C@H](OC(F)(F)F)CN1	0.000
CN(C(=O)N[C@H]1OC[C@@H](CN)[C@@H]1C(F)(F)F)c1cnccn1	0.673
C=C(NC(C)=O)[C@H](n1cnc(NC=O)c1N(C)C)C(F)(F)F	1.189
CNc1cc(NOC(F)(F)F)cnc1C(=O)N[C@H]1CCCN1	1.882
N[C@H](Cn1nnnc1C(F)(F)F)OCCCCc1ccco1	3.242

### C7H12O3 (±0.009 eV)

isomer	enthalpy above the lowest of these (eV)
O=C1[C@H](CCO)CC[C@H]1O	0.000
O=C1[C@H](CCO)CC[C@@H]1O	0.041

### C6H12NO4P (±0.01 eV)

isomer	enthalpy above the lowest of these (eV)
NC(=O)[C@H]1CCC[C@@H]1P(=O)(O)O	0.000
NC(=O)[C@H]1CCC[C@H]1P(=O)(O)O	0.050

### C6H10O3S (±0.009 eV)

isomer	enthalpy above the lowest of these (eV)
CS(=O)(=O)[C@H]1C[C@@H]2OC[C@H]12	0.000
CS(=O)(=O)[C@H]1C[C@H]2OC[C@H]21	0.088

### C11H10F2 (±0.02 eV)

isomer	enthalpy above the lowest of these (eV)
FC(F)/C=C/C=C/c1ccccc1	0.000
C=C/C=C/c1cccc(C(F)F)c1	0.049
C=Cc1cccc(/C=C/C(F)F)c1	0.108
CC#CCc1cccc(C(F)F)c1	0.739
FC(F)C=C=CCc1ccccc1	0.804
C#CC[C@H](F)Cc1ccc(F)cc1	0.955
C#CCC[C@H](F)c1ccc(F)cc1	1.013